Calculated electron affinities of radicals (isolated molecules, 298.15 K, from a machine-learned potential, ±0.02 eV):

radical,anion,electron affinity (eV)
[CH2]C(=O)Nc1sccc1C=NO,[CH2-]C(=O)Nc1sccc1C=NO,2.203
CC(=O)[N]c1sccc1C=NO,CC(=O)[N-]c1sccc1C=NO,2.788
NCC[N]c1cccc([N+](=O)[O-])c1,NCC[N-]c1cccc([N+](=O)[O-])c1,2.433